Reaction energies (calculated, isolated molecules, 298.15 K, ±0.6 kcal/mol)

reaction: heat of reaction (kcal/mol)
C=CC1CCC(=O)O1 + Cl -> CC(Cl)C1CCC(=O)O1: -17.5
C=CC1CCC(=O)O1 + ClCl -> C=CC1(Cl)CCC(=O)O1 + Cl: -31.8
C=CC1CCC(=O)O1 + ClCl -> C=CC1OC(=O)CC1Cl + Cl: -28.6
C=CC1CCC(=O)O1 + Br -> O=C1CCC(CCBr)O1: -18.4
C=CC1CCC(=O)O1 + C -> C=C + CC1CCC(=O)O1: 3.5
C=CC1CCC(=O)O1 + C=CC=C -> O=C1CCC(C2CC=CCC2)O1: -41.2
C=CC1CCC(=O)O1 + BrBr -> O=C1CCC(C(Br)CBr)O1: -29.2
C=CC1CCC(=O)O1 + Br -> CC(Br)C1CCC(=O)O1: -20.2
COCN1C=CNC=C1 + O -> COCN1C=CNCC1O: -14.5
COCN1C=CNC=C1 + ClCl -> ClCOCN1C=CNC=C1 + Cl: -32.7
COCN1C=CNC=C1 + Br -> COCN1C=CNC(Br)C1: -19.1
COCN1C=CNC=C1 + ClCl -> COC(Cl)N1C=CNC=C1 + Cl: -35.7
COCN1C=CNC=C1 + O -> COCN1C=CNC(O)C1: -15.4
COCN1C=CNC=C1 + BrBr -> COCN1C=CNC(Br)C1Br: -36.5
COCN1C=CNC=C1 + Cl -> COCN1C=CNCC1Cl: -17.5
COCN1C=CNC=C1 + [H][H] -> COCN1C=CNCC1: -26.7
O=C(F)CC1CC1 + C -> CCC1CC1 + O=CF: 10.6
O=C(F)CC1CC1 + ClCl -> O=C(F)CC1CC1Cl + Cl: -27.7
O=C(F)CC1CC1 + ClCl -> O=C(F)CC1(Cl)CC1 + Cl: -28.1
O=C(F)CC1CC1 + [H][H] -> CCCCC(=O)F: -36.8
O=C(F)CC1CC1 + [H][H] -> CC(C)CC(=O)F: -38.4
O=C(F)CC1CC1 + C -> CC(=O)F + CC1CC1: 2.3
C=CCOC(=O)NCC + ClCl -> C=CCOC(=O)NC(C)Cl + Cl: -31.4
C=CCOC(=O)NCC + Br -> CCNC(=O)OCC(C)Br: -20.6
C=CCOC(=O)NCC + O -> C=CCOC(=O)O + CCN: 8.9
C=CCOC(=O)NCC + Br -> CCNC(=O)OCCCBr: -19.0
C=CCOC(=O)NCC + Cl -> CCNC(=O)OCC(C)Cl: -18.3
C=CCOC(=O)NCC + C -> C=CCOC(=O)NC + CC: 4.5
C=CCOC(=O)NCC + O -> CCNC(=O)OCC(C)O: -15.3
C=CCOC(=O)NCC + O -> CCNC(=O)OCCCO: -12.6